# Electron affinities of radicals, calculated (gas phase, 298.15 K, from a machine-learned potential, ±0.02 eV)

{"radical": "[NH]CC1CC(C=O)CCC1=O", "anion": "[NH-]CC1CC(C=O)CCC1=O", "electron_affinity_ev": 1.505}
{"radical": "NCC1CC(C=O)C[CH]C1=O", "anion": "NCC1CC(C=O)C[CH-]C1=O", "electron_affinity_ev": 2.011}
{"radical": "NC[C]1CC(C=O)CCC1=O", "anion": "NC[C-]1CC(C=O)CCC1=O", "electron_affinity_ev": 2.013}
{"radical": "NCC1C[C](C=O)CCC1=O", "anion": "NCC1C[C-](C=O)CCC1=O", "electron_affinity_ev": 2.077}